## Conformers, computed (isolated molecules, atoms numbered as in the SMILES, hydrogens last, machine-learned potential, ±0.004 eV)

### CS(=O)(=O)[C@]1(C(F)(F)F)CCC[C@H](NN)C1

conformer: shape | energy above the lowest (eV)
1: C1-S2-C5-C6 -69°; S2-C5-C6-F7 -66°; C12-C13-N14-N15 169°; C13-N14-N15-H28 -86°; S2 on C5 equatorial; C6 on C5 axial; N14 on C13 equatorial | 0.000
2: C1-S2-C5-C6 53°; S2-C5-C6-F7 -68°; C12-C13-N14-N15 166°; C13-N14-N15-H28 88°; S2 on C5 equatorial; C6 on C5 axial; N14 on C13 equatorial | 0.021
3: C1-S2-C5-C6 56°; S2-C5-C6-F7 176°; C12-C13-N14-N15 73°; C13-N14-N15-H28 31°; S2 on C5 equatorial; C6 on C5 axial; N14 on C13 equatorial | 0.033
4: C1-S2-C5-C6 56°; S2-C5-C6-F7 55°; C12-C13-N14-N15 169°; C13-N14-N15-H28 152°; S2 on C5 equatorial; C6 on C5 axial; N14 on C13 equatorial | 0.039
5: C1-S2-C5-C6 55°; S2-C5-C6-F7 174°; C12-C13-N14-N15 65°; C13-N14-N15-H28 -32°; S2 on C5 equatorial; C6 on C5 axial; N14 on C13 equatorial | 0.067

### CS(=O)(=O)[C@]1(C(F)(F)F)CCC[C@@H](NN)C1

1: C1-S2-C5-C6 41°; S2-C5-C6-F7 50°; C12-C13-N14-N15 -72°; C13-N14-N15-H28 -31°; S2 on C5 axial; C6 on C5 equatorial; N14 on C13 equatorial | 0.000
2: C1-S2-C5-C6 -42°; S2-C5-C6-F7 71°; C12-C13-N14-N15 -72°; C13-N14-N15-H28 -30°; S2 on C5 axial; C6 on C5 equatorial; N14 on C13 equatorial | 0.014
3: C1-S2-C5-C6 -41°; S2-C5-C6-F7 -171°; C12-C13-N14-N15 -70°; C13-N14-N15-H28 155°; S2 on C5 axial; C6 on C5 equatorial; N14 on C13 equatorial | 0.044
4: C1-S2-C5-C6 -45°; S2-C5-C6-F7 -171°; C12-C13-N14-N15 53°; C13-N14-N15-H28 -31°; S2 on C5 axial; C6 on C5 equatorial; N14 on C13 equatorial | 0.066
5: C1-S2-C5-C6 47°; S2-C5-C6-F7 -70°; C12-C13-N14-N15 -176°; C13-N14-N15-H28 149°; S2 on C5 axial; C6 on C5 equatorial; N14 on C13 equatorial | 0.074

### CS(=O)(=O)[C@]1(C(F)F)CCOC1

1: C1-S2-C5-C6 -69°; S2-C5-C6-F7 71° | 0.000
2: C1-S2-C5-C6 47°; S2-C5-C6-F7 -72° | 0.048
3: C1-S2-C5-C6 179°; S2-C5-C6-F7 75° | 0.051
4: C1-S2-C5-C6 -66°; S2-C5-C6-F7 -63° | 0.065

### CS(=O)(=O)[C@]1(C(N)=O)CCO1

1: C1-S2-C5-C6 62°; S2-C5-C6-N7 112°; C5-C6-N7-H15 -6° | 0.000
2: C1-S2-C5-C6 -68°; S2-C5-C6-N7 99°; C5-C6-N7-H15 171° | 0.084
3: C1-S2-C5-C6 -172°; S2-C5-C6-N7 47°; C5-C6-N7-H15 179°; hydrogen bond N7-H···O4 2.01 Å | 0.110
4: C1-S2-C5-C6 -172°; S2-C5-C6-N7 -46°; C5-C6-N7-H15 178°; hydrogen bond N7-H···O3 2.12 Å | 0.180

### CS(=O)(=O)[C@]1([C@@H](OC(=O)Oc2nccs2)c2nnno2)CNCO1

1: C1-S2-C5-C6 -81°; S2-C5-C6-O7 53°; C5-C6-O7-C8 -164°; C6-O7-C8-O9 -2°; O7-C8-O10-C11 -176° | 0.000
2: C1-S2-C5-C6 -61°; S2-C5-C6-O7 -177°; C5-C6-O7-C8 -105°; C6-O7-C8-O9 -8°; O7-C8-O10-C11 -5°; hydrogen bond N22-H···N12 2.14 Å | 0.016
3: C1-S2-C5-C6 -77°; S2-C5-C6-O7 171°; C5-C6-O7-C8 -98°; C6-O7-C8-O9 -12°; O7-C8-O10-C11 -175° | 0.023
4: C1-S2-C5-C6 -76°; S2-C5-C6-O7 171°; C5-C6-O7-C8 -96°; C6-O7-C8-O9 -14°; O7-C8-O10-C11 -174° | 0.023
5: C1-S2-C5-C6 -72°; S2-C5-C6-O7 177°; C5-C6-O7-C8 -145°; C6-O7-C8-O9 -1°; O7-C8-O10-C11 -175° | 0.066

### CS(=O)(=O)[C@]1(/C=C(/F)[N+](=O)[O-])C[C@@H](NO)CCN1

1: C1-S2-C5-C6 -70°; S2-C5-C6-C7 116°; C6-C7-N9-O10 131°; C12-C13-N14-O15 52°; C13-N14-O15-H27 125°; S2 on C5 axial; C6 on C5 equatorial; N14 on C13 equatorial; hydrogen bond N18-H···O11 2.02 Å | 0.000
2: C1-S2-C5-C6 64°; S2-C5-C6-C7 -109°; C6-C7-N9-O10 60°; C12-C13-N14-O15 -73°; C13-N14-O15-H27 128°; S2 on C5 axial; C6 on C5 equatorial; N14 on C13 equatorial | 0.059
3: C1-S2-C5-C6 -64°; S2-C5-C6-C7 115°; C6-C7-N9-O10 -63°; C12-C13-N14-O15 -47°; C13-N14-O15-H27 -124°; hydrogen bond N18-H···O10 2.21 Å | 0.079
4: C1-S2-C5-C6 161°; S2-C5-C6-C7 154°; C6-C7-N9-O10 64°; C12-C13-N14-O15 -56°; C13-N14-O15-H27 -129°; S2 on C5 axial; C6 on C5 equatorial; N14 on C13 equatorial | 0.105
5: C1-S2-C5-C6 63°; S2-C5-C6-C7 153°; C6-C7-N9-O10 65°; C12-C13-N14-O15 72°; C13-N14-O15-H27 -128°; S2 on C5 axial; C6 on C5 equatorial; N14 on C13 equatorial | 0.117